Calculated bonds broken and formed (gas phase, 298.15 K, bond dissociation enthalpies in kcal/mol, machine-learned potential, ±0.5 kcal/mol)

C[Si](C)(C)C=CCF + N (ammonia) → C[Si](C)(C)N + C=CCF
Broken: Si-C in C[Si](C)(C)C=CCF 101.5, N-H in N (ammonia) 107.2
Formed: Si-N in C[Si](C)(C)N 109.6, C-H in C=CCF 111.7
ΔH = 208.7 - 221.3 = -12.6 kcal/mol

FC(F)(F)CC=CCl + O (water) → OCC=CCl + FC(F)F (fluoroform)
Broken: C-C in FC(F)(F)CC=CCl 84.5, O-H in O (water) 118.6
Formed: C-O in OCC=CCl 77.3, C-H in FC(F)F (fluoroform) 106.6
ΔH = 203.1 - 183.9 = 19.2 kcal/mol